Calculated conformers (isolated molecules, atoms numbered as in the SMILES, hydrogens last, ±0.1 kcal/mol)

**Nc1ccc2ccc(CCC[C@@H]3CNC[C@H]4CC[C@H]34)nc2c1**

conformer: shape, energy above the lowest (kcal/mol)
1: H23-N1-C2-C3 161°; C7-C8-C9-C10 -84°; C8-C9-C10-C11 -175°; C9-C10-C11-C12 -57°; C10-C11-C12-C13 -58°; C11 on C12 axial; C17 on C16 equatorial; C18 on C19 equatorial, 0.00
2: H23-N1-C2-C3 161°; C7-C8-C9-C10 66°; C8-C9-C10-C11 83°; C9-C10-C11-C12 -61°; C10-C11-C12-C13 -60°; C11 on C12 axial; C17 on C16 equatorial; C18 on C19 equatorial, 0.02
3: H23-N1-C2-C3 30°; C7-C8-C9-C10 62°; C8-C9-C10-C11 78°; C9-C10-C11-C12 -65°; C10-C11-C12-C13 -62°; C11 on C12 axial; C17 on C16 equatorial; C18 on C19 equatorial, 0.17
4: H23-N1-C2-C3 -30°; C7-C8-C9-C10 74°; C8-C9-C10-C11 64°; C9-C10-C11-C12 -172°; C10-C11-C12-C13 -165°, 1.30
5: H23-N1-C2-C3 -160°; C7-C8-C9-C10 78°; C8-C9-C10-C11 54°; C9-C10-C11-C12 61°; C10-C11-C12-C13 -165°, 1.90

**CN(C)CNC(=O)NCc1ccccc1**

1: C1-N2-C4-N5 66°; N2-C4-N5-C6 74°; C4-N5-C6-O7 157°; N5-C6-N8-C9 -171°; C6-N8-C9-C10 164°; hydrogen bond N8-H···N2 2.12 Å, 0.00
2: C1-N2-C4-N5 -62°; N2-C4-N5-C6 93°; C4-N5-C6-O7 8°; N5-C6-N8-C9 -167°; C6-N8-C9-C10 86°, 0.88
3: C1-N2-C4-N5 69°; N2-C4-N5-C6 -100°; C4-N5-C6-O7 -15°; N5-C6-N8-C9 -166°; C6-N8-C9-C10 82°, 1.06
4: C1-N2-C4-N5 -70°; N2-C4-N5-C6 168°; C4-N5-C6-O7 -9°; N5-C6-N8-C9 25°; C6-N8-C9-C10 -80°, 2.75

**CC#CC[C@@H](C#N)C(C)C**

1: C3-C4-C5-C6 178°; C4-C5-C8-C9 175°, 0.00
2: C3-C4-C5-C6 -69°; C4-C5-C8-C9 54°, 0.74
3: C3-C4-C5-C6 66°; C4-C5-C8-C9 174°, 0.88
4: C3-C4-C5-C6 63°; C4-C5-C8-C9 -58°, 1.79
5: C3-C4-C5-C6 -51°; C4-C5-C8-C9 168°, 2.20

**COc1ncc(S(=O)(=O)c2cccc(C(=O)O)c2)c(NC(C)=O)n1**

1: C1-O2-C3-N4 0°; C5-C6-S7-O8 12°; C6-S7-C10-C11 82°; C13-C14-C15-O16 -2°; C14-C15-O17-H32 179°; hydrogen bond N20-H···O9 2.01 Å, 0.00
2: C1-O2-C3-N4 -179°; C5-C6-S7-O8 14°; C6-S7-C10-C11 83°; C13-C14-C15-O16 -1°; C14-C15-O17-H32 179°; hydrogen bond N20-H···O9 1.99 Å, 0.77
3: C1-O2-C3-N4 0°; C5-C6-S7-O8 153°; C6-S7-C10-C11 105°; C13-C14-C15-O16 -175°; C14-C15-O17-H32 -180°; hydrogen bond N20-H···O8 1.95 Å, 1.00
4: C1-O2-C3-N4 179°; C5-C6-S7-O8 -14°; C6-S7-C10-C11 101°; C13-C14-C15-O16 -178°; C14-C15-O17-H32 -180°; hydrogen bond N20-H···O9 1.99 Å, 1.02
5: C1-O2-C3-N4 -180°; C5-C6-S7-O8 148°; C6-S7-C10-C11 86°; C13-C14-C15-O16 -179°; C14-C15-O17-H32 180°; hydrogen bond N20-H···O8 1.98 Å, 1.57

**C#Cc1cocc1C=O**

1: C6-C7-C8-O9 0°, 0.00
2: C6-C7-C8-O9 180°, 0.85

**CC(C)c1cccnc1C(N)=O**

1: C1-C2-C4-C5 91°; N8-C9-C10-N11 14°; C9-C10-N11-H23 -173°, 0.00
2: C1-C2-C4-C5 -105°; N8-C9-C10-N11 -19°; C9-C10-N11-H23 13°, 2.52